Reaction enthalpies from bond strengths (calculated, isolated molecules, 298.15 K, bond dissociation enthalpies in kJ/mol, from a machine-learned potential, ±2 kJ/mol):

CC#CC(C)=Cc1ccc(N)cc1 + Cl -> CC(C#CCCl)=Cc1ccc(N)cc1 + [H][H]: ΔH 80 kJ/mol
  broken: C-H in CC#CC(C)=Cc1ccc(N)cc1 361, Cl-H in Cl 431
  formed: C-Cl in CC(C#CCCl)=Cc1ccc(N)cc1 277, H-H in [H][H] 435